Relaxed molecules, calculated positions (Å). Atoms in the order of the SMILES, hydrogens last

29
C10H16O3
C 0.910 3.680 2.470
C 0.970 2.274 2.981
O 0.758 2.005 4.150
C 1.342 1.207 1.972
C 0.685 -0.125 2.198
O 0.601 -0.547 3.469
C 0.219 -0.927 1.218
C 0.244 -0.652 -0.221
O 0.755 0.334 -0.734
C -0.408 -1.725 -1.072
C -0.582 -1.362 -2.539
C -1.629 -0.268 -2.714
C -0.964 -2.600 -3.342
H 0.749 4.374 3.290
H 0.099 3.758 1.746
H 1.832 3.921 1.941
H 2.427 1.074 2.071
H 1.164 1.535 0.953
H 0.727 0.227 4.049
H -0.224 -1.862 1.533
H 0.214 -2.620 -0.968
H -1.373 -1.985 -0.625
H 0.375 -0.982 -2.903
H -1.739 -0.003 -3.765
H -2.601 -0.614 -2.354
H -1.355 0.629 -2.164
H -1.916 -3.005 -2.993
H -0.212 -3.383 -3.249
H -1.072 -2.359 -4.399

SMILES: CC(=O)C/C(O)=C\C(=O)CC(C)C


28
C12H12N2O2
N 1.319 2.428 -2.652
C 0.523 1.604 -2.506
C -0.503 0.589 -2.267
C -1.502 1.066 -1.223
C -2.636 0.074 -1.041
O -3.088 -0.676 -1.855
O -3.094 0.152 0.227
C -2.314 1.106 0.977
C -0.994 1.267 0.217
C 0.068 0.272 0.614
C -0.232 -1.054 0.933
C 0.772 -1.962 1.237
C 2.113 -1.572 1.227
N 3.118 -2.466 1.591
C 2.418 -0.247 0.911
C 1.408 0.655 0.609
H -0.016 -0.327 -1.934
H -1.026 0.370 -3.197
H -1.966 1.997 -1.565
H -2.187 0.707 1.978
H -2.871 2.042 1.019
H -0.601 2.274 0.348
H -1.259 -1.395 0.947
H 0.516 -2.984 1.487
H 4.028 -2.240 1.227
H 2.889 -3.434 1.438
H 3.451 0.079 0.906
H 1.671 1.673 0.352

SMILES: N#CC[C@H]1C(=O)OC[C@H]1c1ccc(N)cc1


17
C6H7NO2S
C -3.166 -0.982 -0.766
C -1.988 -0.506 0.043
O -2.064 -0.264 1.234
N -0.821 -0.362 -0.647
C 0.386 0.073 -0.093
C 1.553 0.233 -0.777
C 2.617 0.690 0.058
C 2.205 0.858 1.341
O 2.896 1.275 2.435
S 0.536 0.473 1.587
H -2.921 -1.175 -1.809
H -3.550 -1.893 -0.312
H -3.948 -0.228 -0.714
H -0.810 -0.575 -1.629
H 1.653 0.034 -1.833
H 3.623 0.882 -0.286
H 3.798 1.465 2.167

SMILES: CC(=O)Nc1ccc(O)s1


19
C6H9NO2S
C -2.142 0.483 1.429
S -0.533 1.230 1.168
O -0.787 2.677 0.879
C -0.287 0.577 -0.575
O -1.023 1.424 -1.394
C 1.176 0.613 -0.878
C 2.001 -0.435 -0.890
C 1.605 -1.872 -0.622
C 0.807 -2.032 0.595
N 0.147 -2.125 1.540
H -2.767 0.687 0.562
H -2.000 -0.585 1.592
H -2.557 0.950 2.318
H -0.708 -0.425 -0.612
H -1.068 2.277 -0.910
H 1.570 1.598 -1.097
H 3.045 -0.275 -1.126
H 2.494 -2.490 -0.521
H 1.029 -2.277 -1.456

SMILES: C[S@](=O)[C@@H](O)/C=C\CC#N


31
C13H16BrCl
Cl -1.819 -1.323 5.501
C -1.130 -0.449 4.176
C 0.248 -0.336 4.073
C 0.788 0.370 3.004
C -0.030 0.958 2.045
C 0.582 1.688 0.889
Br 0.272 3.625 1.105
C 0.078 1.265 -0.479
C 0.370 -0.203 -0.770
C -0.079 -0.591 -2.162
C 0.648 0.031 -3.378
C 0.502 -1.327 -4.099
C 0.295 -1.984 -2.716
C -1.414 0.835 2.173
C -1.970 0.134 3.233
H 0.884 -0.792 4.818
H 1.863 0.465 2.920
H 1.665 1.600 0.935
H 0.556 1.893 -1.234
H -0.995 1.453 -0.549
H 1.446 -0.389 -0.680
H -0.123 -0.837 -0.028
H -1.157 -0.435 -2.263
H 0.214 0.913 -3.845
H 1.692 0.234 -3.131
H 1.332 -1.672 -4.709
H -0.411 -1.362 -4.690
H 1.244 -2.321 -2.295
H -0.438 -2.783 -2.630
H -2.068 1.302 1.450
H -3.040 0.038 3.336

SMILES: Clc1ccc([C@H](Br)CCC2CCC2)cc1


30
C12H15NOS
C -5.057 -0.885 -0.194
C -4.227 -0.115 0.506
C -3.033 0.572 -0.069
S -3.175 2.388 0.192
O -2.881 0.212 -1.409
C -1.649 0.633 -1.996
C -0.462 -0.010 -1.358
C 0.487 0.696 -0.728
C 1.691 0.174 -0.081
C 2.122 -1.152 -0.218
C 3.258 -1.608 0.426
C 4.014 -0.751 1.233
N 5.124 -1.230 1.928
C 3.598 0.572 1.373
C 2.459 1.021 0.721
H -4.897 -1.065 -1.246
H -5.910 -1.345 0.284
H -4.390 0.067 1.560
H -2.137 0.320 0.507
H -4.402 2.488 -0.333
H -1.568 1.721 -1.942
H -1.739 0.341 -3.041
H -0.410 -1.092 -1.411
H 0.362 1.774 -0.676
H 1.570 -1.836 -0.848
H 3.570 -2.637 0.304
H 5.564 -2.033 1.511
H 5.798 -0.525 2.175
H 4.168 1.251 1.994
H 2.153 2.053 0.840

SMILES: C=C[C@H](S)OC/C=C/c1ccc(N)cc1